# Bonds broken and formed (computed, isolated molecules, 298.15 K, bond dissociation enthalpies in kcal/mol, ±0.5 kcal/mol)

CCOC1(N)CCCN1 + hydrogen sulfide (S) -> NS + CCOC1CCCN1; broken N-C in CCOC1(N)CCCN1 88.3, S-H in hydrogen sulfide (S) 90.9; formed N-S in NS 66.6, C-H in CCOC1CCCN1 93.8; ΔH 179.2 - 160.4 = 18.8 kcal/mol